## Computed enthalpies of homolysis (isolated molecules, 298.15 K, from a machine-learned potential, ±0.6 kcal/mol)

### O=C(O)CC=Cc1cccc(CO)c1

| bond | radicals formed | enthalpy of homolysis (kcal/mol) |
| --- | --- | --- |
| C-C | [CH]=CCC(=O)O + OCc1c[c]ccc1 | 116.8 |
| C-H | O=C(O)CC=Cc1cc[c]c(CO)c1 + [H] | 113.2 |
| C-H | O=C(O)CC=Cc1c[c]cc(CO)c1 + [H] | 112.7 |
| C-H | O=C(O)CC=Cc1[c]ccc(CO)c1 + [H] | 112.5 |
| C-H | O=C(O)CC=Cc1[c]c(CO)ccc1 + [H] | 110.3 |
| C-H | O=C(O)C[C]=Cc1cccc(CO)c1 + [H] | 110.0 |
| O-H | [O]C(=O)CC=Cc1cccc(CO)c1 + [H] | 109.7 |
| C-O | O=[C]CC=Cc1cccc(CO)c1 + [OH] | 109.1 |
| O-H | [O]Cc1cccc(C=CCC(=O)O)c1 + [H] | 105.1 |
| C-H | O=C(O)CC=[C]c1cccc(CO)c1 + [H] | 104.4 |
| C-C | O=C(O)CC=Cc1c[c]ccc1 + [CH2]O | 99.2 |
| C-C | [CH2]C(=O)O + [CH]=Cc1cccc(CO)c1 | 97.9 |
| C-H | O=C(O)CC=Cc1cccc([CH]O)c1 + [H] | 81.5 |
| C-O | [CH2]c1cccc(C=CCC(=O)O)c1 + [OH] | 81.4 |
| C-H | O=C(O)[CH]C=Cc1cccc(CO)c1 + [H] | 77.0 |
| C-C | O=[C]O + [CH2]C=Cc1cccc(CO)c1 | 73.4 |

### CC(=O)NC1CCN(C(C)=O)C1

| bond | radicals formed | enthalpy of homolysis (kcal/mol) |
| --- | --- | --- |
| N-H | CC(=O)[N]C1CCN(C(C)=O)C1 + [H] | 107.2 |
| C-H | CC(=O)NC1[CH]CN(C(C)=O)C1 + [H] | 99.1 |
| C-H | [CH2]C(=O)N1CCC(NC(C)=O)C1 + [H] | 98.6 |
| C-H | [CH2]C(=O)NC1CCN(C(C)=O)C1 + [H] | 97.8 |
| C-N | C[C]=O + CC(=O)N1CCC([NH])C1 | 96.4 |
| C-N | CC([NH])=O + CC(=O)N1C[CH]CC1 | 95.1 |
| C-H | CC(=O)N[C]1CCN(C(C)=O)C1 + [H] | 93.6 |
| C-H | CC(=O)NC1C[CH]N(C(C)=O)C1 + [H] | 91.4 |
| C-H | CC(=O)NC1[CH]N(C(C)=O)CC1 + [H] | 90.6 |
| C-N | CC(=O)NC1CC[N]C1 + C[C]=O | 90.2 |
| C-C | [CH3] + CC(=O)N1CCC(N[C]=O)C1 | 88.4 |
| C-C | CC(=O)NC1CCN([C]=O)C1 + [CH3] | 87.4 |

### COc1c[nH]c2cc(CO)ccc12

| bond | radicals formed | enthalpy of homolysis (kcal/mol) |
| --- | --- | --- |
| C-H | COc1[c][nH]c2cc(CO)ccc12 + [H] | 114.6 |
| C-H | COc1c[nH]c2[c]c(CO)ccc12 + [H] | 114.1 |
| C-H | COc1c[nH]c2cc(CO)c[c]c12 + [H] | 114.0 |
| C-H | COc1c[nH]c2cc(CO)[c]cc12 + [H] | 113.2 |
| C-O | C[O] + OCc1ccc2[c]c[nH]c2c1 | 104.5 |
| O-H | COc1c[nH]c2cc(C[O])ccc12 + [H] | 104.3 |
| C-C | COc1c[nH]c2c[c]ccc12 + [CH2]O | 99.3 |
| C-H | [CH2]Oc1c[nH]c2cc(CO)ccc12 + [H] | 97.7 |
| N-H | COC1=C[N]c2cc(CO)ccc21 + [H] | 84.0 |
| C-H | COc1c[nH]c2cc([CH]O)ccc12 + [H] | 82.6 |
| C-O | [CH2]c1ccc2c(OC)c[nH]c2c1 + [OH] | 80.5 |
| C-O | [CH3] + [O]c1c[nH]c2cc(CO)ccc12 | 53.6 |